# Calculated conformers (isolated molecules, atoms numbered as in the SMILES, hydrogens last, machine-learned potential, ±0.1 kcal/mol)

## C[S@@](=O)NC(=S)NC#N

conformer  shape                                                                                    ΔE (kcal/mol)
1          C1-S2-N4-C5 89°; S2-N4-C5-S6 -14°; N4-C5-N7-C8 -1°                                       0.00
2          C1-S2-N4-C5 166°; S2-N4-C5-S6 -12°; N4-C5-N7-C8 1°                                       0.72
3          C1-S2-N4-C5 142°; S2-N4-C5-S6 136°; N4-C5-N7-C8 -25°                                     1.74
4          C1-S2-N4-C5 -178°; S2-N4-C5-S6 -148°; N4-C5-N7-C8 -179°; hydrogen bond N7-H···O3 2.00 Å  2.02
5          C1-S2-N4-C5 91°; S2-N4-C5-S6 -19°; N4-C5-N7-C8 175°                                      4.22

14
C[S@@](=O)NC(=S)NC#N conformer 1, 0.00 kcal/mol
C 2.225 0.787 -0.173
S 1.571 -0.861 0.068
O 1.946 -1.256 1.426
N -0.089 -0.380 0.254
C -0.923 -0.256 -0.792
S -0.446 -0.201 -2.367
N -2.269 -0.156 -0.460
C -2.721 -0.194 0.799
N -3.037 -0.233 1.915
H 1.762 1.222 -1.057
H 3.297 0.673 -0.318
H 2.015 1.359 0.727
H -0.425 -0.476 1.207
H -2.906 -0.028 -1.229

14
C[S@@](=O)NC(=S)NC#N conformer 2, 0.72 kcal/mol
C -0.959 1.206 -1.853
S -1.400 -0.321 -1.018
O -1.032 -1.397 -1.933
N -0.151 -0.117 0.147
C -0.161 -0.870 1.281
S -1.398 -1.799 1.810
N 1.015 -0.775 2.020
C 2.053 -0.011 1.661
N 2.911 0.672 1.281
H -1.627 1.280 -2.708
H 0.071 1.139 -2.201
H -1.103 2.049 -1.182
H 0.734 0.257 -0.178
H 1.047 -1.313 2.870

14
C[S@@](=O)NC(=S)NC#N conformer 3, 1.74 kcal/mol
C 1.675 1.054 -0.772
S 0.085 1.296 0.007
O -0.541 2.425 -0.682
N -0.636 -0.140 -0.666
C -1.495 -0.924 0.055
S -2.895 -1.548 -0.510
N -1.057 -1.196 1.350
C 0.240 -1.174 1.696
N 1.366 -1.136 1.973
H 2.268 1.933 -0.531
H 1.525 0.983 -1.847
H 2.132 0.156 -0.365
H -0.982 0.040 -1.604
H -1.684 -1.767 1.895

14
C[S@@](=O)NC(=S)NC#N conformer 4, 2.02 kcal/mol
C 2.072 -0.168 -1.565
S 0.335 0.139 -1.280
O -0.369 -1.132 -1.508
N 0.535 0.254 0.433
C -0.553 0.469 1.260
S -0.457 1.312 2.653
N -1.694 -0.145 0.791
C -2.868 -0.038 1.434
N -3.909 0.023 1.939
H 2.357 -1.051 -0.999
H 2.652 0.708 -1.279
H 2.172 -0.344 -2.633
H 1.352 0.758 0.752
H -1.625 -0.784 0.003

## C[S@@](=O)NC(=S)NC1CC1

conformer  shape                                                                                                   ΔE (kcal/mol)
1          C1-S2-N4-C5 92°; S2-N4-C5-S6 -20°; N4-C5-N7-C8 7°; C5-N7-C8-C9 -76°                                     0.00
2          C1-S2-N4-C5 88°; S2-N4-C5-S6 -15°; N4-C5-N7-C8 -12°; C5-N7-C8-C9 145°                                   0.28
3          C1-S2-N4-C5 174°; S2-N4-C5-S6 -144°; N4-C5-N7-C8 178°; C5-N7-C8-C9 82°; hydrogen bond N7-H···O3 2.15 Å  0.67
4          C1-S2-N4-C5 94°; S2-N4-C5-S6 -22°; N4-C5-N7-C8 172°; C5-N7-C8-C9 153°                                   2.57

## C[S@@](=O)NC(=S)NCC(=O)O

conformer  shape                                                                                                                      ΔE (kcal/mol)
1          C1-S2-N4-C5 172°; S2-N4-C5-S6 -148°; N4-C5-N7-C8 180°; C5-N7-C8-C9 -179°; N7-C8-C9-O10 3°; hydrogen bond N7-H···O3 2.23 Å  0.00
2          C1-S2-N4-C5 94°; S2-N4-C5-S6 -22°; N4-C5-N7-C8 174°; C5-N7-C8-C9 -172°; N7-C8-C9-O10 1°                                    0.23
3          C1-S2-N4-C5 177°; S2-N4-C5-S6 -141°; N4-C5-N7-C8 -173°; C5-N7-C8-C9 76°; N7-C8-C9-O10 11°; hydrogen bond N7-H···O3 2.07 Å  0.48
4          C1-S2-N4-C5 92°; S2-N4-C5-S6 -20°; N4-C5-N7-C8 -172°; C5-N7-C8-C9 78°; N7-C8-C9-O10 14°                                    1.99

19
C[S@@](=O)NC(=S)NCC(=O)O conformer 1, 0.00 kcal/mol
C -3.471 0.373 -1.213
S -1.933 0.773 -0.386
O -2.069 0.340 1.008
N -1.064 -0.458 -1.207
C 0.314 -0.540 -1.071
S 1.260 -1.080 -2.318
N 0.772 -0.175 0.134
C 2.176 -0.209 0.443
C 2.367 0.227 1.869
O 1.479 0.493 2.634
O 3.669 0.274 2.189
H -3.691 -0.677 -1.034
H -4.228 1.005 -0.756
H -3.389 0.599 -2.275
H -1.373 -0.699 -2.138
H 0.132 -0.025 0.908
H 2.742 0.444 -0.221
H 2.589 -1.212 0.317
H 3.716 0.547 3.114

19
C[S@@](=O)NC(=S)NCC(=O)O conformer 2, 0.23 kcal/mol
C -1.089 1.856 -2.969
S 0.558 1.936 -2.278
O 0.793 3.350 -1.954
N 0.156 1.271 -0.733
C 0.281 -0.064 -0.470
S 0.297 -1.194 -1.689
N 0.362 -0.380 0.835
C 0.378 -1.739 1.298
C 0.271 -1.724 2.799
O 0.165 -0.729 3.469
O 0.308 -2.962 3.303
H -1.732 2.471 -2.344
H -1.024 2.261 -3.977
H -1.406 0.817 -2.987
H 0.336 1.955 -0.008
H 0.277 0.325 1.553
H -0.452 -2.313 0.882
H 1.292 -2.257 1.007
H 0.230 -2.879 4.262

19
C[S@@](=O)NC(=S)NCC(=O)O conformer 3, 0.48 kcal/mol
C -2.012 -2.942 -0.719
S -0.549 -1.947 -0.457
O 0.068 -1.746 -1.777
N -1.462 -0.519 -0.139
C -0.778 0.644 0.214
S -1.377 1.667 1.364
N 0.343 0.847 -0.496
C 1.257 1.902 -0.176
C 2.096 1.575 1.044
O 2.172 0.503 1.573
O 2.784 2.660 1.441
H -2.597 -2.480 -1.510
H -2.573 -3.025 0.210
H -1.655 -3.923 -1.024
H -2.265 -0.659 0.460
H 0.592 0.168 -1.204
H 1.929 2.058 -1.018
H 0.718 2.828 0.012
H 3.309 2.389 2.205

19
C[S@@](=O)NC(=S)NCC(=O)O conformer 4, 1.99 kcal/mol
C 3.369 0.289 1.144
S 2.707 -0.284 -0.416
O 3.366 -1.570 -0.685
N 1.168 -0.782 0.185
C 0.084 0.039 0.201
S 0.249 1.687 0.105
N -1.106 -0.601 0.356
C -2.344 0.113 0.217
C -2.704 0.349 -1.236
O -2.189 -0.200 -2.170
O -3.717 1.223 -1.341
H 4.376 0.649 0.942
H 3.392 -0.562 1.821
H 2.737 1.092 1.514
H 1.072 -1.788 0.141
H -1.130 -1.575 0.101
H -3.147 -0.462 0.677
H -2.271 1.070 0.726
H -3.911 1.313 -2.283

## C[S@@](=O)NC(=S)NCN

conformer  shape                                                                                                                     ΔE (kcal/mol)
1          C1-S2-N4-C5 175°; S2-N4-C5-S6 -144°; N4-C5-N7-C8 179°; C5-N7-C8-N9 74°; N7-C8-N9-H17 56°; hydrogen bond N7-H···O3 2.12 Å  0.00
2          C1-S2-N4-C5 84°; S2-N4-C5-S6 -8°; N4-C5-N7-C8 -23°; C5-N7-C8-N9 71°; N7-C8-N9-H17 -172°; hydrogen bond N4-H···N9 2.07 Å   1.12
3          C1-S2-N4-C5 89°; S2-N4-C5-S6 -17°; N4-C5-N7-C8 17°; C5-N7-C8-N9 -68°; N7-C8-N9-H17 -67°; hydrogen bond N4-H···N9 2.06 Å   1.20
4          C1-S2-N4-C5 95°; S2-N4-C5-S6 -23°; N4-C5-N7-C8 177°; C5-N7-C8-N9 75°; N7-C8-N9-H17 57°                                    1.51
5          C1-S2-N4-C5 93°; S2-N4-C5-S6 -22°; N4-C5-N7-C8 174°; C5-N7-C8-N9 -72°; N7-C8-N9-H17 -57°                                  1.78

18
C[S@@](=O)NC(=S)NCN conformer 1, 0.00 kcal/mol
C 0.186 3.259 -0.913
S -0.498 1.607 -0.868
O -0.164 0.975 -2.152
N 0.665 1.046 0.265
C 0.545 -0.252 0.765
S 0.939 -0.578 2.343
N 0.129 -1.150 -0.134
C -0.047 -2.568 0.193
N -1.195 -2.893 0.990
H 1.232 3.184 -1.198
H 0.061 3.738 0.057
H -0.382 3.797 -1.668
H 0.903 1.700 1.000
H 0.053 -0.853 -1.098
H -0.107 -3.088 -0.760
H 0.844 -2.898 0.723
H -2.048 -2.569 0.556
H -1.115 -2.457 1.899

18
C[S@@](=O)NC(=S)NCN conformer 2, 1.12 kcal/mol
C -0.690 -2.060 -2.027
S 0.709 -0.940 -2.016
O 0.389 0.103 -3.000
N 0.370 -0.178 -0.522
C 0.739 -0.681 0.677
S 1.400 -2.193 0.871
N 0.513 0.153 1.733
C 0.404 1.590 1.598
N -0.843 1.940 0.931
H -1.594 -1.456 -2.005
H -0.613 -2.718 -1.164
H -0.630 -2.627 -2.953
H -0.238 0.640 -0.555
H 0.858 -0.215 2.603
H 0.502 2.000 2.604
H 1.219 1.982 0.986
H -0.863 2.927 0.713
H -1.635 1.732 1.525

18
C[S@@](=O)NC(=S)NCN conformer 3, 1.20 kcal/mol
C -1.350 -1.272 -2.387
S -0.065 -1.902 -1.314
O 1.184 -1.816 -2.084
N 0.030 -0.513 -0.290
C -0.747 -0.398 0.818
S -2.106 -1.319 1.077
N -0.338 0.547 1.708
C 0.584 1.616 1.390
N 1.911 1.076 1.139
H -0.966 -0.368 -2.855
H -2.240 -1.082 -1.792
H -1.538 -2.044 -3.130
H 0.984 -0.154 -0.227
H -0.987 0.689 2.462
H 0.270 2.138 0.482
H 0.533 2.319 2.223
H 2.308 0.689 1.985
H 2.533 1.796 0.797

18
C[S@@](=O)NC(=S)NCN conformer 4, 1.51 kcal/mol
C -1.530 1.156 2.669
S -2.007 1.221 0.948
O -2.315 2.631 0.668
N -0.421 1.058 0.286
C 0.091 -0.151 -0.087
S -0.496 -1.563 0.573
N 1.095 -0.103 -0.983
C 1.802 -1.297 -1.453
N 1.097 -2.133 -2.382
H -2.444 1.269 3.250
H -1.065 0.192 2.861
H -0.850 1.984 2.852
H -0.156 1.910 -0.193
H 1.346 0.787 -1.380
H 2.049 -1.891 -0.576
H 2.722 -0.941 -1.910
H 0.814 -1.619 -3.204
H 0.268 -2.509 -1.939